Bond dissociation enthalpies, computed (isolated molecules, 298.15 K, some bonds left out, from a machine-learned potential, ±0.02 eV):

CC(Br)c1ccc(F)cc1:

bond	radicals formed	bond dissociation enthalpy (eV)
C-C	[CH3] (methyl radical) + Fc1ccc([CH]Br)cc1	3.407
C-Br	C[CH]c1ccc(F)cc1 + [Br] (bromine atom)	2.543
C-C	C[CH]Br + Fc1cc[c]cc1	4.412
C-F	CC(Br)c1cc[c]cc1 + [F] (fluorine atom)	5.489
C-H	[CH2]C(Br)c1ccc(F)cc1 + [H] (hydrogen atom)	4.318
C-H	C[C](Br)c1ccc(F)cc1 + [H] (hydrogen atom)	3.810
C-H	CC(Br)c1[c]cc(F)cc1 + [H] (hydrogen atom)	4.907
C-H	CC(Br)c1c[c]c(F)cc1 + [H] (hydrogen atom)	5.000

[SiH3]CSSCOc1ccccc1:

bond	radicals formed	bond dissociation enthalpy (eV)
C-Si	[SiH3] + [CH2]SSCOc1ccccc1	3.557
C-S	[CH2][SiH3] + [S]SCOc1ccccc1	2.601
S-S	[SiH3]C[S] + [S]COc1ccccc1	2.811
C-S	[SiH3]CS[S] + [CH2]Oc1ccccc1	2.500
C-O	[CH2]SSC[SiH3] + [O]c1ccccc1 (phenoxy radical)	2.694
C-O	[O]CSSC[SiH3] + [c]1ccccc1 (phenyl radical)	4.318
Si-H	[SiH2]CSSCOc1ccccc1 + [H] (hydrogen atom)	3.991
C-H	[SiH3][CH]SSCOc1ccccc1 + [H] (hydrogen atom)	3.944
C-H	[SiH3]CSS[CH]Oc1ccccc1 + [H] (hydrogen atom)	4.058
C-H	[SiH3]CSSCOc1[c]cccc1 + [H] (hydrogen atom)	4.886
C-H	[SiH3]CSSCOc1c[c]ccc1 + [H] (hydrogen atom)	4.890
C-H	[SiH3]CSSCOc1cc[c]cc1 + [H] (hydrogen atom)	4.933

CCC(C)(C)CS(C)(=O)=O:

bond	radicals formed	bond dissociation enthalpy (eV)
C-C	[CH3] (methyl radical) + [CH2]C(C)(C)CS(C)(=O)=O	3.902
C-C	[CH2]C (ethyl radical) + C[C](C)CS(C)(=O)=O	3.560
C-C	CC[C](C)CS(C)(=O)=O + [CH3] (methyl radical)	3.617
C-C	CC[C](C)C + [CH2]S(C)(=O)=O	3.838
C-S	[CH2]C(C)(C)CC + C[S](=O)=O	3.107
C-S	CCC(C)(C)C[S](=O)=O + [CH3] (methyl radical)	3.063
C-H	[CH2]CC(C)(C)CS(C)(=O)=O + [H] (hydrogen atom)	4.393
C-H	C[CH]C(C)(C)CS(C)(=O)=O + [H] (hydrogen atom)	4.299
C-H	[CH2]C(C)(CC)CS(C)(=O)=O + [H] (hydrogen atom)	4.443
C-H	CCC(C)(C)[CH]S(C)(=O)=O + [H] (hydrogen atom)	4.349
C-H	[CH2]S(=O)(=O)CC(C)(C)CC + [H] (hydrogen atom)	4.535

COC(=O)N1CCN(C=O)CC1:

bond	radicals formed	bond dissociation enthalpy (eV)
C-O	[CH3] (methyl radical) + [O]C(=O)N1CCN(C=O)CC1	3.732
C-O	C[O] (methoxy radical) + O=[C]N1CCN(C=O)CC1	4.268
C-N	CO[C]=O + O=CN1CC[N]CC1	4.216
C-N	COC(=O)N1CC[N]CC1 + [CH]=O (formyl radical)	4.081
C-H	[CH2]OC(=O)N1CCN(C=O)CC1 + [H] (hydrogen atom)	4.312
C-H	COC(=O)N1[CH]CN(C=O)CC1 + [H] (hydrogen atom)	4.111
C-H	COC(=O)N1C[CH]N(C=O)CC1 + [H] (hydrogen atom)	4.101
C-H	COC(=O)N1CCN([C]=O)CC1 + [H] (hydrogen atom)	4.095

COC(=O)C1CCCCC1C(N)=O:

bond	radicals formed	bond dissociation enthalpy (eV)
C-O	[CH3] (methyl radical) + NC(=O)C1CCCCC1C([O])=O	3.846
C-O	C[O] (methoxy radical) + NC(=O)C1CCCCC1[C]=O	4.391
C-C	CO[C]=O + NC(=O)C1[CH]CCCC1	4.119
C-C	COC(=O)C1[CH]CCCC1 + N[C]=O	3.850
C-N	COC(=O)C1CCCCC1[C]=O + [NH2] (amino radical)	4.338
C-H	[CH2]OC(=O)C1CCCCC1C(N)=O + [H] (hydrogen atom)	4.320
C-H	COC(=O)[C]1CCCCC1C(N)=O + [H] (hydrogen atom)	3.910
C-H	COC(=O)C1[CH]CCCC1C(N)=O + [H] (hydrogen atom)	4.324
C-H	COC(=O)C1C[CH]CCC1C(N)=O + [H] (hydrogen atom)	4.314
C-H	COC(=O)C1CC[CH]CC1C(N)=O + [H] (hydrogen atom)	4.303
C-H	COC(=O)C1CCC[CH]C1C(N)=O + [H] (hydrogen atom)	4.326
C-H	COC(=O)C1CCCC[C]1C(N)=O + [H] (hydrogen atom)	4.116
N-H	COC(=O)C1CCCCC1C([NH])=O + [H] (hydrogen atom)	4.869

CC(C)(C)COC(=O)C(O)F:

bond	radicals formed	bond dissociation enthalpy (eV)
C-C	[CH3] (methyl radical) + C[C](C)COC(=O)C(O)F	3.792
C-C	C[C](C)C (tert-butyl radical) + [CH2]OC(=O)C(O)F	3.856
C-O	CC(C)(C)C[O] + O=[C]C(O)F	4.423
C-C	CC(C)(C)CO[C]=O + O[CH]F	3.926
C-O	CC(C)(C)COC(=O)[CH]F + [OH] (hydroxyl radical)	4.281
C-F	CC(C)(C)COC(=O)[CH]O + [F] (fluorine atom)	4.453
C-H	[CH2]C(C)(C)COC(=O)C(O)F + [H] (hydrogen atom)	4.457
C-H	CC(C)(C)[CH]OC(=O)C(O)F + [H] (hydrogen atom)	4.315
C-H	CC(C)(C)COC(=O)[C](O)F + [H] (hydrogen atom)	3.982
O-H	CC(C)(C)COC(=O)C([O])F + [H] (hydrogen atom)	4.707

CC(=O)Oc1csc(N)n1:

bond	radicals formed	bond dissociation enthalpy (eV)
C-C	[CH3] (methyl radical) + Nc1nc(O[C]=O)cs1	4.081
C-O	C[C]=O (acetyl radical) + Nc1nc([O])cs1	2.868
C-O	CC([O])=O + Nc1n[c]cs1	4.431
C-N	CC(=O)Oc1cs[c]n1 + [NH2] (amino radical)	4.623
C-H	[CH2]C(=O)Oc1csc(N)n1 + [H] (hydrogen atom)	4.252
C-H	CC(=O)Oc1[c]sc(N)n1 + [H] (hydrogen atom)	5.161
N-H	CC(=O)Oc1csc([NH])n1 + [H] (hydrogen atom)	3.765